**Heats of reaction (calculated, gas phase, 298.15 K, ±0.5 to 1 kcal/mol)**

| reaction | type | ΔH (kcal/mol) | ΔG (kcal/mol) |
| --- | --- | --- | --- |
| CC(C)c1ccc2ccc(C(C)(C)C)cc2n1 + chlorine (ClCl) -> CC(C)(C)c1ccc2ccc(C(C)(C)Cl)nc2c1 + hydrogen chloride (Cl) | chlorination of a saturated carbon | -31.8 | -30.5 |
| CC(C)c1ccc2ccc(C(C)(C)C)cc2n1 + chlorine (ClCl) -> CC(C)c1cc(Cl)c2ccc(C(C)(C)C)cc2n1 + hydrogen chloride (Cl) | chlorination of the aromatic ring | -29.9 | -29.4 |
| CC(C)c1ccc2ccc(C(C)(C)C)cc2n1 + chlorine (ClCl) -> CC(CCl)c1ccc2ccc(C(C)(C)C)cc2n1 + hydrogen chloride (Cl) | chlorination of a saturated carbon | -29.2 | -28.6 |
| CC(C)c1ccc2ccc(C(C)(C)C)cc2n1 + methane (C) -> ethane (CC) + CC(C)c1ccc2ccc(C(C)C)nc2c1 | exchange of groups with methane | 3.9 | 2.2 |
| CC(C)c1ccc2ccc(C(C)(C)C)cc2n1 + methane (C) -> isobutane (CC(C)C) + Cc1ccc2ccc(C(C)C)nc2c1 | exchange of groups with methane | 3.1 | 0.3 |
| CC(C)c1ccc2ccc(C(C)(C)C)cc2n1 + nitric acid (O[N+](=O)[O-]) -> CC(C)c1ccc2c([N+](=O)[O-])cc(C(C)(C)C)cc2n1 + water (O) | nitration of the aromatic ring with nitric acid | -27.9 | -26.5 |
| CC(C)c1ccc2ccc(C(C)(C)C)cc2n1 + nitric acid (O[N+](=O)[O-]) -> CC(C)c1nc2cc(C(C)(C)C)ccc2cc1[N+](=O)[O-] + water (O) | nitration of the aromatic ring with nitric acid | -26.5 | -24.8 |
| CC(C)c1ccc2ccc(C(C)(C)C)cc2n1 + chlorine (ClCl) -> CC(C)c1nc2cc(C(C)(C)C)ccc2cc1Cl + hydrogen chloride (Cl) | chlorination of the aromatic ring | -28.7 | -27.9 |
| O=[N+]([O-])c1nccc(Br)n1 + chlorine (ClCl) -> O=[N+]([O-])c1ncc(Cl)c(Br)n1 + hydrogen chloride (Cl) | chlorination of the aromatic ring | -25.2 | -24.7 |
| O=[N+]([O-])c1nccc(Br)n1 + nitric acid (O[N+](=O)[O-]) -> O=[N+]([O-])c1cc(Br)nc([N+](=O)[O-])n1 + water (O) | nitration of the aromatic ring with nitric acid | -22.2 | -20.9 |
| O=[N+]([O-])c1nccc(Br)n1 + chlorine (ClCl) -> O=[N+]([O-])c1nc(Cl)cc(Br)n1 + hydrogen chloride (Cl) | chlorination of the aromatic ring | -28.7 | -28.2 |
| O=[N+]([O-])c1nccc(Br)n1 + 3 hydrogen ([H][H]) -> Nc1nccc(Br)n1 + 2 water (O) | reduction of the nitro group with hydrogen | -128.9 | -125.6 |
| O=[N+]([O-])c1nccc(Br)n1 + nitric acid (O[N+](=O)[O-]) -> O=[N+]([O-])c1ncc([N+](=O)[O-])c(Br)n1 + water (O) | nitration of the aromatic ring with nitric acid | -17.5 | -16.3 |
| O=[N+]([O-])c1nccc(Br)n1 + hydrogen chloride (Cl) -> O=[N+]([O-])c1nccc(Cl)n1 + hydrogen bromide (Br) | exchange of bromine for chlorine | 0.4 | 0.4 |
| C=NC(=O)CCN + methane (C) -> C=NC(C)=O + ethylamine (CCN) | exchange of groups with methane | 4.2 | 1.8 |
| C=NC(=O)CCN + methane (C) -> C=NC=O + CCCN | exchange of groups with methane | 13.6 | 11.4 |
| C=NC(=O)CCN + chlorine (ClCl) -> C=NC(=O)CC(N)Cl + hydrogen chloride (Cl) | chlorination of a saturated carbon | -35.2 | -34.1 |
| C=NC(=O)CCN + chlorine (ClCl) -> C=NC(=O)C(Cl)CN + hydrogen chloride (Cl) | chlorination of a saturated carbon | -27.5 | -26.8 |
| C=NC(=O)CCN + hydrogen ([H][H]) -> CNC(=O)CCN | hydrogenation of the C=N bond | -37.6 | -29.1 |
| C#Cc1ccncc1OC(C)=O + chlorine (ClCl) -> C#Cc1cc(Cl)ncc1OC(C)=O + hydrogen chloride (Cl) | chlorination of the aromatic ring | -29.8 | -29.2 |
| C#Cc1ccncc1OC(C)=O + water (O) -> C#Cc1ccncc1O + acetic acid (CC(=O)O) | hydrolysis of the C(=O)-O bond | -4.4 | -5.5 |
| C#Cc1ccncc1OC(C)=O + methane (C) -> acetylene (C#C) + CC(=O)Oc1cnccc1C | exchange of groups with methane | 5.3 | 5.1 |
| C#Cc1ccncc1OC(C)=O + chlorine (ClCl) -> C#Cc1c(Cl)cncc1OC(C)=O + hydrogen chloride (Cl) | chlorination of the aromatic ring | -27.3 | -26.7 |
| C#Cc1ccncc1OC(C)=O + chlorine (ClCl) -> C#Cc1ccncc1OC(=O)CCl + hydrogen chloride (Cl) | chlorination of a saturated carbon | -22.5 | -21.6 |
| C#Cc1ccncc1OC(C)=O + hydrogen ([H][H]) -> C=Cc1ccncc1OC(C)=O | hydrogenation of the C#C bond to C=C | -41.6 | -32.8 |
| C#Cc1ccncc1OC(C)=O + nitric acid (O[N+](=O)[O-]) -> C#Cc1ccnc([N+](=O)[O-])c1OC(C)=O + water (O) | nitration of the aromatic ring with nitric acid | -25.0 | -23.5 |
| C#Cc1ccncc1OC(C)=O + nitric acid (O[N+](=O)[O-]) -> C#Cc1cc([N+](=O)[O-])ncc1OC(C)=O + water (O) | nitration of the aromatic ring with nitric acid | -27.5 | -26.2 |
| C(#CC1CCCCOC1)c1ccncn1 + chlorine (ClCl) -> Clc1cncnc1C#CC1CCCCOC1 + hydrogen chloride (Cl) | chlorination of the aromatic ring | -27.0 | -26.2 |
| C(#CC1CCCCOC1)c1ccncn1 + hydrogen ([H][H]) -> C(=CC1CCCCOC1)c1ccncn1 | hydrogenation of the C#C bond to C=C | -42.8 | -33.6 |
| C(#CC1CCCCOC1)c1ccncn1 + chlorine (ClCl) -> ClC1(C#Cc2ccncn2)CCCCOC1 + hydrogen chloride (Cl) | chlorination of a saturated carbon | -28.4 | -27.5 |
| C(#CC1CCCCOC1)c1ccncn1 + nitric acid (O[N+](=O)[O-]) -> O=[N+]([O-])c1nccc(C#CC2CCCCOC2)n1 + water (O) | nitration of the aromatic ring with nitric acid | -24.9 | -23.4 |
| C(#CC1CCCCOC1)c1ccncn1 + chlorine (ClCl) -> Clc1cc(C#CC2CCCCOC2)ncn1 + hydrogen chloride (Cl) | chlorination of the aromatic ring | -30.1 | -29.3 |
| C(#CC1CCCCOC1)c1ccncn1 + nitric acid (O[N+](=O)[O-]) -> O=[N+]([O-])c1cc(C#CC2CCCCOC2)ncn1 + water (O) | nitration of the aromatic ring with nitric acid | -26.4 | -24.8 |
| C(#CC1CCCCOC1)c1ccncn1 + methane (C) -> C#Cc1ccncn1 + CC1CCCCOC1 | exchange of groups with methane | 7.9 | 6.0 |